**Computed bond dissociation enthalpies (isolated molecules, 298.15 K, some bonds left out, ±0.02 eV)**

**CC(=O)CC=S**

bond	radicals formed	bond dissociation enthalpy (eV)
C-H	[CH2]C(=O)CC=S + [H]	4.177
C-H	CC(=O)C[C]=S + [H]	3.971
C-C	[CH3] + O=[C]CC=S	3.673
C-H	CC(=O)[CH]C=S + [H]	3.412
C-C	[CH2]C(C)=O + [CH]=S	3.393
C-C	C[C]=O + [CH2]C=S	2.720

**COP(=O)(CC(=O)OCCl)OC**

bond	radicals formed	bond dissociation enthalpy (eV)
O-P	C[O] + CO[P](=O)CC(=O)OCCl	4.820
C-H	[CH2]OP(=O)(CC(=O)OCCl)OC + [H]	4.358
C-H	COP(=O)(CC(=O)O[CH]Cl)OC + [H]	4.301
C-H	COP(=O)([CH]C(=O)OCCl)OC + [H]	4.249
C-O	COP(=O)(C[C]=O)OC + [O]CCl	4.229
C-C	[CH2]P(=O)(OC)OC + O=[C]OCCl	4.068
C-O	[CH3] + COP([O])(=O)CC(=O)OCCl	4.016
C-O	COP(=O)(CC([O])=O)OC + [CH2]Cl	3.783
C-P	CO[P](=O)OC + [CH2]C(=O)OCCl	3.768
C-Cl	[CH2]OC(=O)CP(=O)(OC)OC + [Cl]	3.586

**C=CC1C(=O)OCC1N(C)C**

bond	radicals formed	bond dissociation enthalpy (eV)
C-H	[CH]=CC1C(=O)OCC1N(C)C + [H]	4.798
C-H	C=[C]C1C(=O)OCC1N(C)C + [H]	4.694
C-H	C=CC1C(=O)O[CH]C1N(C)C + [H]	4.241
C-C	[CH]=C + CN(C)C1[CH]C(=O)OC1	4.156
C-H	[CH2]N(C)C1COC(=O)C1C=C + [H]	4.054
C-H	C=CC1[C](N(C)C)COC1=O + [H]	3.957
C-H	C=C[C]1C(=O)OCC1N(C)C + [H]	3.473
C-N	C=CC1[CH]COC1=O + C[N]C	3.411
C-N	C=CC1C(=O)OCC1[N]C + [CH3]	3.365

**OC1CCC1Oc1ccccc1**

bond	radicals formed	bond dissociation enthalpy (eV)
C-H	OC1CCC1Oc1cc[c]cc1 + [H]	4.930
C-H	OC1CCC1Oc1c[c]ccc1 + [H]	4.873
C-H	OC1CCC1Oc1[c]cccc1 + [H]	4.870
O-H	[O]C1CCC1Oc1ccccc1 + [H]	4.492
C-H	OC1C[CH]C1Oc1ccccc1 + [H]	4.428
C-H	OC1[CH]CC1Oc1ccccc1 + [H]	4.421
C-O	[OH] + [CH]1CCC1Oc1ccccc1	4.290
C-H	OC1CC[C]1Oc1ccccc1 + [H]	4.234
C-H	O[C]1CCC1Oc1ccccc1 + [H]	4.184
C-O	OC1[CH]CC1 + [O]c1ccccc1	3.092